## Conformers, computed (isolated molecules, atoms numbered as in the SMILES, hydrogens last, ±0.1 kcal/mol)

### OCC[C@@H]1OC[C@H]([C@H](O)c2cn[nH]c2)[C@@]2(OC(F)(F)F)CCC[C@@H]12

| conformer | shape | ΔE (kcal/mol) |
| --- | --- | --- |
| 1 | H25-O1-C2-C3 -176°; O1-C2-C3-C4 -177°; C2-C3-C4-O5 -61°; C6-C7-C8-O9 55°; C7-C8-O9-H35 -177°; C3 on C4 equatorial; C8 on C7 axial; O16 on C15 equatorial; C21 on C15 axial; C23 on C24 equatorial | 0.00 |
| 2 | H25-O1-C2-C3 -46°; O1-C2-C3-C4 73°; C2-C3-C4-O5 -62°; C6-C7-C8-O9 -69°; C7-C8-O9-H35 50°; C3 on C4 equatorial; C8 on C7 axial; O16 on C15 equatorial; C21 on C15 axial; C23 on C24 equatorial; hydrogen bond O1-H···O5 2.01 Å; hydrogen bond O9-H···O5 2.02 Å | 1.27 |
| 3 | H25-O1-C2-C3 -178°; O1-C2-C3-C4 -77°; C2-C3-C4-O5 -178°; C6-C7-C8-O9 56°; C7-C8-O9-H35 -175°; C3 on C4 equatorial; C8 on C7 axial; O16 on C15 equatorial; C21 on C15 axial; C23 on C24 equatorial | 2.90 |
| 4 | H25-O1-C2-C3 174°; O1-C2-C3-C4 -64°; C2-C3-C4-O5 -65°; C6-C7-C8-O9 174°; C7-C8-O9-H35 -170° | 3.38 |
| 5 | H25-O1-C2-C3 -44°; O1-C2-C3-C4 74°; C2-C3-C4-O5 -59°; C6-C7-C8-O9 168°; C7-C8-O9-H35 -172°; hydrogen bond O1-H···O5 1.99 Å | 3.95 |

### OCC[C@@H]1S[C@@H](B(O)O)S[C@@H](Br)[C@H]1O

| conformer | shape | ΔE (kcal/mol) |
| --- | --- | --- |
| 1 | H15-O1-C2-C3 62°; O1-C2-C3-C4 -177°; C2-C3-C4-S5 -67°; S5-C6-B7-O8 -17°; C6-B7-O8-H22 3°; C3 on C4 equatorial; B7 on C6 axial; Br12 on C11 axial; O14 on C13 equatorial | 0.00 |
| 2 | H15-O1-C2-C3 75°; O1-C2-C3-C4 -50°; C2-C3-C4-S5 -56°; S5-C6-B7-O8 -11°; C6-B7-O8-H22 -178°; C3 on C4 equatorial; B7 on C6 axial; Br12 on C11 axial; O14 on C13 equatorial | 0.57 |
| 3 | H15-O1-C2-C3 61°; O1-C2-C3-C4 -177°; C2-C3-C4-S5 -67°; S5-C6-B7-O8 -10°; C6-B7-O8-H22 -177°; C3 on C4 equatorial; B7 on C6 axial; Br12 on C11 axial; O14 on C13 equatorial | 0.66 |
| 4 | H15-O1-C2-C3 -178°; O1-C2-C3-C4 80°; C2-C3-C4-S5 -70°; S5-C6-B7-O8 169°; C6-B7-O8-H22 -13°; C3 on C4 equatorial; B7 on C6 axial; Br12 on C11 axial; O14 on C13 equatorial | 1.01 |
| 5 | H15-O1-C2-C3 -60°; O1-C2-C3-C4 -63°; C2-C3-C4-S5 -76°; S5-C6-B7-O8 172°; C6-B7-O8-H22 -15°; C3 on C4 equatorial; B7 on C6 axial; Br12 on C11 axial; O14 on C13 equatorial | 3.19 |

### OCC[C@@H]1S[C@@H](B(O)O)S[C@H](Br)[C@@H]1O

| conformer | shape | ΔE (kcal/mol) |
| --- | --- | --- |
| 1 | H15-O1-C2-C3 68°; O1-C2-C3-C4 44°; C2-C3-C4-S5 -177°; S5-C6-B7-O8 143°; C6-B7-O8-H22 178°; C3 on C4 axial; B7 on C6 equatorial; Br12 on C11 axial; O14 on C13 equatorial; hydrogen bond O14-H···O1 1.95 Å | 0.00 |
| 2 | H15-O1-C2-C3 -82°; O1-C2-C3-C4 49°; C2-C3-C4-S5 -174°; S5-C6-B7-O8 -26°; C6-B7-O8-H22 2°; C3 on C4 axial; B7 on C6 equatorial; Br12 on C11 axial; O14 on C13 equatorial; hydrogen bond O1-H···O14 2.11 Å | 1.81 |
| 3 | H15-O1-C2-C3 -26°; O1-C2-C3-C4 -63°; C2-C3-C4-S5 -166°; S5-C6-B7-O8 7°; C6-B7-O8-H22 179°; hydrogen bond O1-H···O14 2.06 Å | 6.18 |
| 4 | H15-O1-C2-C3 57°; O1-C2-C3-C4 176°; C2-C3-C4-S5 -75°; S5-C6-B7-O8 76°; C6-B7-O8-H22 -180°; C3 on C4 axial; B7 on C6 equatorial; Br12 on C11 axial; O14 on C13 equatorial | 7.04 |
| 5 | H15-O1-C2-C3 -59°; O1-C2-C3-C4 176°; C2-C3-C4-S5 -172°; S5-C6-B7-O8 -171°; C6-B7-O8-H22 -177° | 8.08 |

### OCC[C@@H]1S[C@@H](B(O)O)S[C@H](Br)[C@H]1O

| conformer | shape | ΔE (kcal/mol) |
| --- | --- | --- |
| 1 | H15-O1-C2-C3 77°; O1-C2-C3-C4 -49°; C2-C3-C4-S5 -55°; S5-C6-B7-O8 156°; C6-B7-O8-H22 -4°; C3 on C4 equatorial; B7 on C6 axial; Br12 on C11 equatorial; O14 on C13 equatorial | 0.00 |
| 2 | H15-O1-C2-C3 -67°; O1-C2-C3-C4 -173°; C2-C3-C4-S5 -59°; S5-C6-B7-O8 159°; C6-B7-O8-H22 -3° | 5.67 |
| 3 | H15-O1-C2-C3 32°; O1-C2-C3-C4 50°; C2-C3-C4-S5 -85°; S5-C6-B7-O8 110°; C6-B7-O8-H22 180°; C3 on C4 axial; B7 on C6 equatorial; Br12 on C11 axial; O14 on C13 axial | 6.32 |
| 4 | H15-O1-C2-C3 -82°; O1-C2-C3-C4 58°; C2-C3-C4-S5 -173°; S5-C6-B7-O8 -92°; C6-B7-O8-H22 177°; C3 on C4 axial; B7 on C6 equatorial; Br12 on C11 axial; O14 on C13 axial | 6.55 |
| 5 | H15-O1-C2-C3 64°; O1-C2-C3-C4 178°; C2-C3-C4-S5 -67°; S5-C6-B7-O8 11°; C6-B7-O8-H22 178° | 10.16 |

### OCC[C@@H]1S[C@H](B(O)O)S[C@@H](Br)[C@@H]1O

| conformer | shape | ΔE (kcal/mol) |
| --- | --- | --- |
| 1 | H15-O1-C2-C3 -171°; O1-C2-C3-C4 84°; C2-C3-C4-S5 -56°; S5-C6-B7-O8 25°; C6-B7-O8-H22 -2°; C3 on C4 equatorial; B7 on C6 equatorial; Br12 on C11 axial; O14 on C13 axial | 0.00 |
| 2 | H15-O1-C2-C3 -179°; O1-C2-C3-C4 54°; C2-C3-C4-S5 176°; S5-C6-B7-O8 114°; C6-B7-O8-H22 -179°; C3 on C4 equatorial; B7 on C6 equatorial; Br12 on C11 axial; O14 on C13 axial | 1.58 |
| 3 | H15-O1-C2-C3 65°; O1-C2-C3-C4 56°; C2-C3-C4-S5 -172°; S5-C6-B7-O8 106°; C6-B7-O8-H22 -179°; C3 on C4 equatorial; B7 on C6 equatorial; Br12 on C11 axial; O14 on C13 axial | 2.01 |
| 4 | H15-O1-C2-C3 -175°; O1-C2-C3-C4 -174°; C2-C3-C4-S5 -66°; S5-C6-B7-O8 -1°; C6-B7-O8-H22 179°; C3 on C4 equatorial; B7 on C6 equatorial; Br12 on C11 axial; O14 on C13 axial | 2.62 |
| 5 | H15-O1-C2-C3 -174°; O1-C2-C3-C4 -172°; C2-C3-C4-S5 65°; S5-C6-B7-O8 -180°; C6-B7-O8-H22 180°; C3 on C4 equatorial; B7 on C6 equatorial; Br12 on C11 axial; O14 on C13 axial | 3.52 |

### OCC[C@@H]1S[C@@H](/C=N/O)C[C@@H]2CCOC[C@@H]21

| conformer | shape | ΔE (kcal/mol) |
| --- | --- | --- |
| 1 | H17-O1-C2-C3 -65°; O1-C2-C3-C4 -63°; C2-C3-C4-S5 -69°; S5-C6-C7-N8 137°; C7-N8-O9-H25 -180° | 0.00 |
| 2 | H17-O1-C2-C3 -53°; O1-C2-C3-C4 85°; C2-C3-C4-S5 -57°; S5-C6-C7-N8 136°; C7-N8-O9-H25 -180° | 0.12 |
| 3 | H17-O1-C2-C3 72°; O1-C2-C3-C4 -97°; C2-C3-C4-S5 -158°; S5-C6-C7-N8 136°; C7-N8-O9-H25 -179°; hydrogen bond O1-H···O14 1.77 Å | 1.47 |
| 4 | H17-O1-C2-C3 -69°; O1-C2-C3-C4 -180°; C2-C3-C4-S5 -68°; S5-C6-C7-N8 -117°; C7-N8-O9-H25 -178° | 1.86 |
| 5 | H17-O1-C2-C3 65°; O1-C2-C3-C4 58°; C2-C3-C4-S5 -149°; S5-C6-C7-N8 138°; C7-N8-O9-H25 -179° | 2.50 |